Calculated enthalpies of homolysis of CON1CC(OC(C)=O)CC1=O (gas phase, 298.15 K, machine-learned potential, ±2 kJ/mol):

bond,radicals formed,enthalpy of homolysis (kJ/mol)
C-O,methyl radical ([CH3]) + CC(=O)OC1CC(=O)N([O])C1,240
N-O,methoxy radical (C[O]) + CC(=O)OC1C[N]C(=O)C1,250
C-O,CON1C[CH]CC1=O + CC([O])=O,370
C-O,CON1CC([O])CC1=O + acetyl radical (C[C]=O),422
C-C,CON1CC(O[C]=O)CC1=O + methyl radical ([CH3]),398
C-H,[CH2]ON1CC(OC(C)=O)CC1=O + hydrogen atom ([H]),414
C-H,CON1[CH]C(OC(C)=O)CC1=O + hydrogen atom ([H]),390
C-H,CON1C[C](OC(C)=O)CC1=O + hydrogen atom ([H]),417
C-H,[CH2]C(=O)OC1CC(=O)N(OC)C1 + hydrogen atom ([H]),412
C-H,CON1CC(OC(C)=O)[CH]C1=O + hydrogen atom ([H]),405